# Reaction enthalpies from bond strengths (calculated, gas phase, 298.15 K, bond dissociation enthalpies in kJ/mol, ±2 kJ/mol)

FC(F)(F)c1ccns1 + CCl → C + FC(F)(F)c1cc(Cl)ns1
Broken: H-C in FC(F)(F)c1ccns1 468, C-Cl in CCl 350
Formed: H-C in C 438, C-Cl in FC(F)(F)c1cc(Cl)ns1 395
ΔH = 818 - 833 = -15 kJ/mol